Conformers (computed, gas phase, atoms numbered as in the SMILES, hydrogens last, from a machine-learned potential, ±0.4 kJ/mol):

O=C(O)[C@H]1CN[C@H]2COCCC[C@@H]21:

| conformer | shape | relative energy (kJ/mol) |
| --- | --- | --- |
| 1 | O1-C2-O3-H14 -1°; O1-C2-C4-C5 -22° | 0.00 |
| 2 | O1-C2-O3-H14 -179°; O1-C2-C4-C5 136°; hydrogen bond O3-H···N6 1.92 Å | 5.02 |
| 3 | O1-C2-O3-H14 -1°; O1-C2-C4-C5 -29° | 5.34 |
| 4 | O1-C2-O3-H14 1°; O1-C2-C4-C5 -83° | 5.88 |
| 5 | O1-C2-O3-H14 -1°; O1-C2-C4-C5 5° | 6.39 |

O=C(O)[C@H]1CN[C@@H]2COCCC[C@H]21:

| conformer | shape | relative energy (kJ/mol) |
| --- | --- | --- |
| 1 | O1-C2-O3-H14 179°; O1-C2-C4-C5 147°; hydrogen bond O3-H···N6 1.82 Å | 0.00 |
| 2 | O1-C2-O3-H14 -1°; O1-C2-C4-C5 -36° | 1.16 |
| 3 | O1-C2-O3-H14 -180°; O1-C2-C4-C5 146°; hydrogen bond O3-H···N6 1.82 Å | 4.50 |
| 4 | O1-C2-O3-H14 1°; O1-C2-C4-C5 140° | 5.79 |

O=C(O)[C@H]1CN[C@@H]2COCCC[C@@H]21:

| conformer | shape | relative energy (kJ/mol) |
| --- | --- | --- |
| 1 | O1-C2-O3-H14 1°; O1-C2-C4-C5 -103° | 0.00 |
| 2 | O1-C2-O3-H14 1°; O1-C2-C4-C5 134° | 1.74 |
| 3 | O1-C2-O3-H14 177°; O1-C2-C4-C5 151°; hydrogen bond O3-H···N6 1.84 Å | 6.56 |
| 4 | O1-C2-O3-H14 -1°; O1-C2-C4-C5 -19° | 9.65 |
| 5 | O1-C2-O3-H14 1°; O1-C2-C4-C5 -105° | 9.74 |